# Bond strengths (computed, isolated molecules, 298.15 K, some bonds left out, machine-learned potential, ±0.5 kcal/mol)

## CC(C)CC(O)CCl

bond: radicals formed | bond dissociation enthalpy (kcal/mol)
C-C: [CH2]C(C)C + O[CH]CCl | 86.1
C-Cl: [CH2]C(O)CC(C)C + [Cl] | 86.7
C-C: CC(C)C[CH]O + [CH2]Cl | 86.9
C-C: [CH3] + C[CH]CC(O)CCl | 88.5
C-C: C[CH]C + [CH2]C(O)CCl | 88.6
C-H: CC(C)C[C](O)CCl + [H] | 93.2
C-O: CC(C)C[CH]CCl + [OH] | 95.5
C-H: C[C](C)CC(O)CCl + [H] | 96.8
C-H: CC(C)CC(O)[CH]Cl + [H] | 99.8
C-H: CC(C)[CH]C(O)CCl + [H] | 100.4
C-H: [CH2]C(C)CC(O)CCl + [H] | 101.8
O-H: CC(C)CC([O])CCl + [H] | 107.8

## COc1coc(N)c1

C-O: [CH3] + Nc1cc([O])co1 | 55.6
N-H: COc1coc([NH])c1 + [H] | 78.1
C-H: [CH2]Oc1coc(N)c1 + [H] | 98.2
C-O: C[O] + Nc1c[c]co1 | 105.2
C-N: COc1c[c]oc1 + [NH2] | 111.2
C-H: COc1[c]oc(N)c1 + [H] | 114.6
C-H: COc1[c]c(N)oc1 + [H] | 121.6

## Oc1ncccc1F

O-H: [O]c1ncccc1F + [H] | 94.8
C-H: Oc1n[c]ccc1F + [H] | 109.7
C-O: [OH] + Fc1[c]nccc1 | 113.0
C-H: Oc1nc[c]cc1F + [H] | 114.7
C-H: Oc1ncc[c]c1F + [H] | 115.2
C-F: Oc1[c]cccn1 + [F] | 124.2

## [N-]=[N+]=CC(=O)CC(F)F

C-C: [N-]=[N+]=C[C]=O + [CH2]C(F)F | 84.7
C-C: [CH2]C(=O)C=[N+]=[N-] + F[CH]F | 89.5
C-C: [CH]=[N+]=[N-] + O=[C]CC(F)F | 90.6
C-H: [N-]=[N+]=CC(=O)[CH]C(F)F + [H] | 96.8
C-H: [N-]=[N+]=CC(=O)C[C](F)F + [H] | 102.9
C-H: [N-]=[N+]=[C]C(=O)CC(F)F + [H] | 106.7
C-F: [N-]=[N+]=CC(=O)C[CH]F + [F] | 120.7

## NC(Br)CCS

C-Br: N[CH]CCS + [Br] | 69.5
C-S: [CH2]CC(N)Br + [SH] | 75.3
S-H: NC(Br)CC[S] + [H] | 87.3
C-C: N[CH]Br + [CH2]CS | 88.6
C-N: [NH2] + SCC[CH]Br | 90.8
C-H: NC(Br)C[CH]S + [H] | 94.5
C-H: N[C](Br)CCS + [H] | 96.4
N-H: [NH]C(Br)CCS + [H] | 103.9

## CC(S)CS

C-S: C[CH]CS + [SH] | 73.2
C-S: [CH2]C(C)S + [SH] | 74.3
C-C: C[CH]S + [CH2]S | 77.9
C-C: [CH3] + S[CH]CS | 83.1
S-H: CC(S)C[S] + [H] | 87.0
S-H: CC([S])CS + [H] | 87.7
C-H: C[C](S)CS + [H] | 91.9
C-H: CC(S)[CH]S + [H] | 93.3
C-H: [CH2]C(S)CS + [H] | 100.8

## ONC1CCCCC1

N-O: [OH] + [NH]C1CCCCC1 | 63.8
C-N: [NH]O + [CH]1CCCCC1 | 71.2
O-H: [O]NC1CCCCC1 + [H] | 75.1
N-H: O[N]C1CCCCC1 + [H] | 81.4
C-H: ON[C]1CCCCC1 + [H] | 94.1
C-H: ONC1C[CH]CCC1 + [H] | 99.0
C-H: ONC1CC[CH]CC1 + [H] | 99.2
C-H: ONC1[CH]CCCC1 + [H] | 100.0